## Enthalpies of isomers of C7H11NO2, calculated (gas phase, 298.15 K, ±0.2 kcal/mol)

isomer: relative enthalpy (kcal/mol)
- C/C=C/C(=O)CNC(C)=O: 0.0
- C/C=C\C(=O)CNC(C)=O: 2.1